Reaction enthalpies from bond strengths, calculated (gas phase, 298.15 K, bond dissociation enthalpies in kcal/mol, machine-learned potential, ±0.7 kcal/mol)

C#Cc1ccc2c(Cc3ccccc3)c[nH]c2c1 + ClCl (chlorine) → C#Cc1ccc2c(C(Cl)c3ccccc3)c[nH]c2c1 + Cl (hydrogen chloride); broken C-H in C#Cc1ccc2c(Cc3ccccc3)c[nH]c2c1 81.6, Cl-Cl in ClCl (chlorine) 57.8; formed C-Cl in C#Cc1ccc2c(C(Cl)c3ccccc3)c[nH]c2c1 64.5, H-Cl in Cl (hydrogen chloride) 103.0; ΔH 139.4 - 167.5 = -28.1 kcal/mol